## Computed tautomers (gas phase, 298.15 K, ±0.5 kcal/mol)

tautomer A	tautomer B	ΔH (A to B) (kcal/mol)	ΔG (A to B) (kcal/mol)	B at equilibrium (%)
CC(C)c1ncccc1-c1cccs1	CC(C)=C1NC=CC=C1c1cccs1	24.4	24.2	<1
CC(C)c1ncccc1Br	CC(C)=C1NC=CC=C1Br	27.5	26.6	<1
CC(C)c1ncccc1C(=O)O	CC(C)=c1ncccc1=C(O)O	40.5	40.5	<1
CC(C)c1ncccc1C(=O)O	CC(C)=C1N=CC=CC1C(=O)O	28.3	27.2	<1
CC(C)c1ncccc1C(=O)O	CC(C)=C1NC=CC=C1C(=O)O	23.8	23.2	<1
CC(C)c1ncccc1CCO	CC(C)=C1NC=CC=C1CCO	26.3	25.8	<1
CC(C)c1ncccc1S(C)(=O)=O	CC(C)=C1NC=CC=C1S(C)(=O)=O	26.5	26.2	<1
CCc1cccnc1-c1ccc(N)cc1	CCC1=CC=CNC1=C1C=CC(=N)C=C1	35.6	35.9	<1
CCc1cccnc1-c1ccc(N)cc1	CCc1cccnc1C1C=CC(=N)C=C1	26.2	26.3	<1
CCc1cccnc1C(C)C	CCC1=CC=CNC1=C(C)C	26.9	26.4	<1
CCc1ncccc1CO	CC=C1NC=CC=C1CO	19.7	19.6	<1